## Calculated conformers (gas phase, atoms numbered as in the SMILES, hydrogens last, machine-learned potential, ±0.004 eV)

### C[C@H](CS(C)(=O)=O)C(=O)O

{"conformer": "1", "shape": "C1-C2-C3-S4 173°; C2-C3-S4-C5 109°; C1-C2-C8-O9 99°; C2-C8-O10-H20 179°", "energy_above_the_lowest_ev": 0.000}
{"conformer": "2", "shape": "C1-C2-C3-S4 75°; C2-C3-S4-C5 169°; C1-C2-C8-O9 116°; C2-C8-O10-H20 179°", "energy_above_the_lowest_ev": 0.033}
{"conformer": "3", "shape": "C1-C2-C3-S4 160°; C2-C3-S4-C5 165°; C1-C2-C8-O9 85°; C2-C8-O10-H20 178°", "energy_above_the_lowest_ev": 0.039}
{"conformer": "4", "shape": "C1-C2-C3-S4 166°; C2-C3-S4-C5 -73°; C1-C2-C8-O9 78°; C2-C8-O10-H20 178°", "energy_above_the_lowest_ev": 0.075}

### c1[nH]cc2c1CC[C@H]1CCCCCC[C@H]1S2

{"conformer": "1", "shape": "differs in other angles", "energy_above_the_lowest_ev": 0.000}
{"conformer": "2", "shape": "differs in other angles", "energy_above_the_lowest_ev": 0.048}
{"conformer": "3", "shape": "differs in other angles", "energy_above_the_lowest_ev": 0.156}
{"conformer": "4", "shape": "differs in other angles", "energy_above_the_lowest_ev": 0.189}
{"conformer": "5", "shape": "differs in other angles", "energy_above_the_lowest_ev": 0.217}

### c1[nH]cc2c1CC[C@H]1CCCCCC[C@@H]1S2

{"conformer": "1", "shape": "differs in other angles", "energy_above_the_lowest_ev": 0.000}
{"conformer": "2", "shape": "differs in other angles", "energy_above_the_lowest_ev": 0.003}
{"conformer": "3", "shape": "differs in other angles", "energy_above_the_lowest_ev": 0.042}
{"conformer": "4", "shape": "differs in other angles", "energy_above_the_lowest_ev": 0.044}
{"conformer": "5", "shape": "differs in other angles", "energy_above_the_lowest_ev": 0.050}

### CN(C)C/C=C/c1cccc(N)c1

{"conformer": "1", "shape": "C1-N2-C4-C5 67°; N2-C4-C5-C6 -125°; C5-C6-C7-C8 -167°; C10-C11-N12-H27 -28°", "energy_above_the_lowest_ev": 0.000}
{"conformer": "2", "shape": "C1-N2-C4-C5 66°; N2-C4-C5-C6 -125°; C5-C6-C7-C8 11°; C10-C11-N12-H27 26°", "energy_above_the_lowest_ev": 0.003}
{"conformer": "3", "shape": "C1-N2-C4-C5 170°; N2-C4-C5-C6 124°; C5-C6-C7-C8 5°; C10-C11-N12-H27 27°", "energy_above_the_lowest_ev": 0.003}
{"conformer": "4", "shape": "C1-N2-C4-C5 163°; N2-C4-C5-C6 -15°; C5-C6-C7-C8 -13°; C10-C11-N12-H27 27°", "energy_above_the_lowest_ev": 0.043}
{"conformer": "5", "shape": "C1-N2-C4-C5 -64°; N2-C4-C5-C6 -113°; C5-C6-C7-C8 17°; C10-C11-N12-H27 156°", "energy_above_the_lowest_ev": 0.068}

### CN(C)C/C=C\c1cccc(N)c1

{"conformer": "1", "shape": "C1-N2-C4-C5 -62°; N2-C4-C5-C6 -92°; C5-C6-C7-C8 -146°; C10-C11-N12-H27 -158°", "energy_above_the_lowest_ev": 0.000}
{"conformer": "2", "shape": "C1-N2-C4-C5 -170°; N2-C4-C5-C6 -141°; C5-C6-C7-C8 143°; C10-C11-N12-H27 157°", "energy_above_the_lowest_ev": 0.026}
{"conformer": "3", "shape": "C1-N2-C4-C5 -61°; N2-C4-C5-C6 -92°; C5-C6-C7-C8 35°; C10-C11-N12-H27 28°", "energy_above_the_lowest_ev": 0.029}
{"conformer": "4", "shape": "C1-N2-C4-C5 -171°; N2-C4-C5-C6 -142°; C5-C6-C7-C8 -40°; C10-C11-N12-H27 26°", "energy_above_the_lowest_ev": 0.029}
{"conformer": "5", "shape": "C1-N2-C4-C5 169°; N2-C4-C5-C6 132°; C5-C6-C7-C8 -50°; C10-C11-N12-H27 156°", "energy_above_the_lowest_ev": 0.065}

### CCOc1cc(CCO)cc(F)c1/N=C/c1c[nH]c(NC(C)=O)n1

{"conformer": "1", "shape": "C1-C2-O3-C4 -177°; C2-O3-C4-C5 -2°; C5-C6-C7-C8 -84°; C6-C7-C8-O9 177°; C7-C8-O9-H35 65°; hydrogen bond N18-H···O23 2.04 Å", "energy_above_the_lowest_ev": 0.000}
{"conformer": "2", "shape": "C1-C2-O3-C4 154°; C2-O3-C4-C5 -132°; C5-C6-C7-C8 -84°; C6-C7-C8-O9 -63°; C7-C8-O9-H35 58°; hydrogen bond N18-H···O23 2.03 Å", "energy_above_the_lowest_ev": 0.078}
{"conformer": "3", "shape": "C1-C2-O3-C4 -145°; C2-O3-C4-C5 -118°; C5-C6-C7-C8 94°; C6-C7-C8-O9 69°; C7-C8-O9-H35 -170°; hydrogen bond N18-H···O23 2.04 Å", "energy_above_the_lowest_ev": 0.097}
{"conformer": "4", "shape": "C1-C2-O3-C4 -75°; C2-O3-C4-C5 -10°; C5-C6-C7-C8 -143°; C6-C7-C8-O9 -74°; C7-C8-O9-H35 -64°; hydrogen bond N18-H···O23 2.04 Å", "energy_above_the_lowest_ev": 0.125}
{"conformer": "5", "shape": "C1-C2-O3-C4 172°; C2-O3-C4-C5 -119°; C5-C6-C7-C8 4°; C6-C7-C8-O9 179°; C7-C8-O9-H35 179°; hydrogen bond N18-H···O23 2.03 Å", "energy_above_the_lowest_ev": 0.136}